**Bonds broken and formed, calculated (isolated molecules, 298.15 K, bond dissociation enthalpies in kJ/mol, ±2 kJ/mol)**

COC(=O)CNCC(N)=O + hydrogen fluoride (F) -> COC(=O)CF + NCC(N)=O: ΔH 46.9 kJ/mol
  broken: C-N in COC(=O)CNCC(N)=O 329.6, F-H in hydrogen fluoride (F) 570.3
  formed: C-F in COC(=O)CF 436.1, N-H in NCC(N)=O 416.9

COC(=O)CNCC1CC1 + hydrogen ([H][H]) -> CNCC(=O)OC + cyclopropane (C1CC1): ΔH -22.3 kJ/mol
  broken: C-C in COC(=O)CNCC1CC1 385.8, H-H in hydrogen ([H][H]) 435.4
  formed: C-H in CNCC(=O)OC 388.8, C-H in cyclopropane (C1CC1) 454.7